Bond strengths, calculated (gas phase, 298.15 K, from a machine-learned potential, ±1.9 kJ/mol)

**C#CC1C=CC1**

bond: radicals formed, bond dissociation enthalpy (kJ/mol)
C-H: [C]#CC1C=CC1 + [H] (hydrogen atom), 557.1
C-C: [C]#C + [CH]1C=CC1, 484.4
C-H: C#CC1[C]=CC1 + [H] (hydrogen atom), 471.1
C-H: C#CC1C=[C]C1 + [H] (hydrogen atom), 469.8
C-H: C#CC1[CH]C=C1 + [H] (hydrogen atom), 382.9
C-H: C#C[C]1C=CC1 + [H] (hydrogen atom), 343.0

**C#CCC1=CC(Cl)C1**

C-H: [C]#CCC1=CC(Cl)C1 + [H] (hydrogen atom), 558.5
C-H: C#CCC1=[C]C(Cl)C1 + [H] (hydrogen atom), 476.4
C-C: [C]#C + [CH2]C1=CC(Cl)C1, 457.8
C-C: C#C[CH2] + ClC1C=[C]C1, 388.4
C-H: C#CCC1=CC(Cl)[CH]1 + [H] (hydrogen atom), 383.8
C-H: C#CCC1=C[C](Cl)C1 + [H] (hydrogen atom), 383.0
C-H: C#C[CH]C1=CC(Cl)C1 + [H] (hydrogen atom), 325.7
C-Cl: C#CCC1=C[CH]C1 + [Cl] (chlorine atom), 324.4

**C#CCC1=CC(c2cccs2)C1**

C-H: [C]#CCC1=CC(c2cccs2)C1 + [H] (hydrogen atom), 557.9
C-H: C#CCC1=CC(c2cc[c]s2)C1 + [H] (hydrogen atom), 491.3
C-H: C#CCC1=CC(c2[c]ccs2)C1 + [H] (hydrogen atom), 482.6
C-H: C#CCC1=CC(c2c[c]cs2)C1 + [H] (hydrogen atom), 481.6
C-H: C#CCC1=[C]C(c2cccs2)C1 + [H] (hydrogen atom), 469.0
C-C: [C]#C + [CH2]C1=CC(c2cccs2)C1, 458.8
C-C: C#CCC1=C[CH]C1 + [c]1cccs1, 421.9
C-C: C#C[CH2] + [C]1=CC(c2cccs2)C1, 387.9
C-H: C#CCC1=CC(c2cccs2)[CH]1 + [H] (hydrogen atom), 382.9
C-H: C#CCC1=C[C](c2cccs2)C1 + [H] (hydrogen atom), 335.8
C-H: C#C[CH]C1=CC(c2cccs2)C1 + [H] (hydrogen atom), 325.5

**C#CCC1C=C(COC)C1**

C-H: [C]#CCC1C=C(COC)C1 + [H] (hydrogen atom), 556.7
C-C: [C]#C + [CH2]C1C=C(COC)C1, 522.6
C-H: C#CCC1[C]=C(COC)C1 + [H] (hydrogen atom), 467.0
C-C: C#CCC1C=[C]C1 + [CH2]OC, 416.8
C-H: C#CCC1C=C(CO[CH2])C1 + [H] (hydrogen atom), 403.1
C-H: C#CCC1[CH]C(COC)=C1 + [H] (hydrogen atom), 386.3
C-H: C#CC[C]1C=C(COC)C1 + [H] (hydrogen atom), 381.3
C-H: C#C[CH]C1C=C(COC)C1 + [H] (hydrogen atom), 371.3
C-O: C#CCC1C=C(C[O])C1 + [CH3] (methyl radical), 353.0
C-H: C#CCC1C=C([CH]OC)C1 + [H] (hydrogen atom), 340.4
C-C: C#C[CH2] + COCC1=C[CH]C1, 295.8
C-O: C#CCC1C=C([CH2])C1 + C[O] (methoxy radical), 292.3

**C#CCC1C=CC1**

C-H: [C]#CCC1C=CC1 + [H] (hydrogen atom), 557.2
C-C: [C]#C + [CH2]C1C=CC1, 521.9
C-H: C#CCC1[C]=CC1 + [H] (hydrogen atom), 467.0
C-H: C#CCC1C=[C]C1 + [H] (hydrogen atom), 466.4
C-H: C#CCC1[CH]C=C1 + [H] (hydrogen atom), 381.3
C-H: C#CC[C]1C=CC1 + [H] (hydrogen atom), 377.1
C-H: C#C[CH]C1C=CC1 + [H] (hydrogen atom), 371.2
C-C: C#C[CH2] + [CH]1C=CC1, 293.5

**C1=C(C2CCC2)CC1**

C-H: [C]1=C(C2CCC2)CC1 + [H] (hydrogen atom), 466.5
C-C: [C]1=CCC1 + [CH]1CCC1, 439.1
C-H: [CH]1CCC1C1=CCC1 + [H] (hydrogen atom), 421.0
C-H: [CH]1CC(C2=CCC2)C1 + [H] (hydrogen atom), 419.3
C-H: [CH]1CC=C1C1CCC1 + [H] (hydrogen atom), 384.1
C-H: [CH]1C=C(C2CCC2)C1 + [H] (hydrogen atom), 379.8
C-H: C1=C([C]2CCC2)CC1 + [H] (hydrogen atom), 355.0

**C1=C(C2CCC2)CC1c1ccco1**

C-H: [c]1ccoc1C1C=C(C2CCC2)C1 + [H] (hydrogen atom), 502.1
C-H: [c]1coc(C2C=C(C3CCC3)C2)c1 + [H] (hydrogen atom), 500.4
C-H: [c]1ccc(C2C=C(C3CCC3)C2)o1 + [H] (hydrogen atom), 499.7
C-H: [C]1=C(C2CCC2)CC1c1ccco1 + [H] (hydrogen atom), 468.5
C-C: [C]1=CC(c2ccco2)C1 + [CH]1CCC1, 442.4
C-C: [CH]1C=C(C2CCC2)C1 + [c]1ccco1, 434.3
C-H: [CH]1CCC1C1=CC(c2ccco2)C1 + [H] (hydrogen atom), 421.2
C-H: [CH]1CC(C2=CC(c3ccco3)C2)C1 + [H] (hydrogen atom), 419.4
C-H: [CH]1C(C2CCC2)=CC1c1ccco1 + [H] (hydrogen atom), 387.3
C-H: C1=C([C]2CCC2)CC1c1ccco1 + [H] (hydrogen atom), 356.2
C-H: C1=C(C2CCC2)C[C]1c1ccco1 + [H] (hydrogen atom), 336.9

**C1=C(C2CO2)CC1**

C-H: [C]1=C(C2CO2)CC1 + [H] (hydrogen atom), 472.9
C-C: [C]1=CCC1 + [CH]1CO1, 456.7
C-H: [CH]1OC1C1=CCC1 + [H] (hydrogen atom), 433.5
C-H: C1=C([C]2CO2)CC1 + [H] (hydrogen atom), 390.8
C-H: [CH]1CC=C1C1CO1 + [H] (hydrogen atom), 381.9
C-H: [CH]1C=C(C2CO2)C1 + [H] (hydrogen atom), 373.7